Reaction energies (computed, isolated molecules, 298.15 K, ±3 kJ/mol)

| reaction | type | reaction enthalpy (kJ/mol) | Gibbs energy of reaction (kJ/mol) | log10 K |
| --- | --- | --- | --- | --- |
| CC(N)CCc1ccccc1 + C -> CC(C)N + CCc1ccccc1 | exchange of groups with methane | 13.4 | 2.8 | -0.5 |
| CC(N)CCc1ccccc1 + ClCl -> CC(N)CCc1ccccc1Cl + Cl | chlorination of the aromatic ring | -127.2 | -123.9 | 21.7 |
| NNC1OCNCC1[N+](=O)[O-] + 3 [H][H] -> NNC1OCNCC1N + 2 O | reduction of the nitro group with hydrogen | -418.2 | -405.2 | 71.0 |
| NNC1OCNCC1[N+](=O)[O-] + ClCl -> NNC1OCNC(Cl)C1[N+](=O)[O-] + Cl | chlorination of a saturated carbon | -114.2 | -110.3 | 19.3 |
| CC(C)(C)CNC(=O)c1cccc(F)c1 + O -> CC(C)(C)CN + O=C(O)c1cccc(F)c1 | hydrolysis of the C(=O)-N bond | 28.7 | 20.3 | -3.6 |
| CC(C)(C)CNC(=O)c1cccc(F)c1 + O[N+](=O)[O-] -> CC(C)(C)CNC(=O)c1cc(F)cc([N+](=O)[O-])c1 + O | nitration of the aromatic ring with nitric acid | -120.4 | -113.6 | 19.9 |